Computed electron affinities of radicals (isolated molecules, 298.15 K, machine-learned potential, ±0.6 kcal/mol)

radical: anion; electron affinity (kcal/mol)
CC(C)(C)n1nnc(C(=O)[N]c2csnn2)n1: CC(C)(C)n1nnc(C(=O)[N-]c2csnn2)n1; 80.3
[CH2]C(=O)Oc1oc(CC)cc1F: [CH2-]C(=O)Oc1oc(CC)cc1F; 53.2
COB([O])N(C[Si](C)(C)CB(O)O)C1(C(F)(F)F)CS1: COB([O-])N(C[Si](C)(C)CB(O)O)C1(C(F)(F)F)CS1; 87.2
COB(O)N(C[Si](C)(C)CB([O])O)C1(C(F)(F)F)CS1: COB(O)N(C[Si](C)(C)CB([O-])O)C1(C(F)(F)F)CS1; 70.2
N#C[C](C#N)CCC(=O)O: N#C[C-](C#N)CCC(=O)O; 67.2
N#CC(C#N)C[CH]C(=O)O: N#CC(C#N)C[CH-]C(=O)O; 63.0
N#CC(C#N)CCC([O])=O: N#CC(C#N)CCC(=O)[O-]; 98.5
[CH2]C(=O)OCNS(=O)(=O)CC1CC1: [CH2-]C(=O)OCNS(=O)(=O)CC1CC1; 53.7
CC(=O)OC[N]S(=O)(=O)CC1CC1: CC(=O)OC[N-]S(=O)(=O)CC1CC1; 80.4
CC(=O)OCNS(=O)(=O)[CH]C1CC1: CC(=O)OCNS(=O)(=O)[CH-]C1CC1; 49.1
CC1CCC(CC[O])(CCCc2ccccc2)N1: CC1CCC(CC[O-])(CCCc2ccccc2)N1; 54.2
CC1CCC(CCO)(CCCc2ccccc2)[N]1: CC1CCC(CCO)(CCCc2ccccc2)[N-]1; 37.4
CC(C)(C)c1ccc(C([O])=O)[nH]1: CC(C)(C)c1ccc(C(=O)[O-])[nH]1; 84.0
CC(C)(C)C1=CC=C(C(=O)O)[N]1: CC(C)(C)c1ccc(C(=O)O)[n-]1; 71.0
O=C([S])C1CO1: O=C([S-])C1CO1; 71.2
O=C(S)[C]1CO1: O=C(S)[C-]1CO1; 44.2
[C]#Cc1c[nH]c2cc([N+](=O)[O-])ccc12: [C-]#Cc1c[nH]c2cc([N+](=O)[O-])ccc12; 74.8
C#CC1=C[N]c2cc([N+](=O)[O-])ccc21: C#Cc1c[n-]c2cc([N+](=O)[O-])ccc12; 77.2
[CH2]C(=O)c1ccnc(O)n1: [CH2-]C(=O)c1ccnc(O)n1; 55.3
CC(=O)c1ccnc([O])n1: CC(=O)c1ccnc([O-])n1; 81.6